Relaxed molecules: computed positions (Å); atoms in no particular order

atom x y z
C1 3.280 0.287 3.121
H2 3.200 0.301 0.973
C3 -0.871 -0.527 -1.133
H4 1.251 0.942 -0.299
C5 1.264 0.651 1.827
C6 0.550 0.717 0.506
H7 -0.512 0.984 2.985
C8 -1.021 -0.949 -3.505
C9 -2.769 0.306 -2.382
C10 0.551 0.785 3.021
O11 0.807 -1.667 0.091
C12 1.192 0.674 4.248
H13 4.344 0.099 3.153
H14 -0.865 -0.834 0.968
O15 -2.427 -0.599 -5.795
C16 2.561 0.425 4.300
C17 -2.219 -0.254 -3.526
H18 -2.501 0.585 -0.282
C19 2.634 0.398 1.891
H20 -0.206 1.503 0.523
O21 -3.996 0.500 -4.784
H22 0.627 0.788 5.163
C23 -0.137 -0.617 0.177
C24 -0.347 -1.082 -2.298
H25 1.331 -1.653 0.898
H26 -0.636 -1.371 -4.419
H27 0.582 -1.630 -2.250
H28 3.061 0.344 5.255
N29 -2.934 -0.107 -4.798
C30 -2.084 0.162 -1.186
H31 -3.709 0.833 -2.442

SMILES: O=[N+]([O-])c1ccc([C@@H](O)Cc2ccccc2)cc1

atom x y z
H1 -0.468 -2.272 -0.304
H2 -0.025 2.430 0.396
C3 0.401 -2.251 -0.954
H4 1.301 -2.144 -0.356
H5 0.452 -3.155 -1.553
S6 0.266 -0.886 -2.114
N7 -2.079 1.468 2.564
C8 -1.142 1.490 1.888
C9 0.043 1.536 1.024
H10 0.035 1.405 -1.508
H11 0.919 1.638 1.665
C12 0.138 0.439 -1.005
N13 0.160 0.304 0.259

SMILES: CS/C=N/CC#N

atom x y z
N1 1.982 0.322 -2.776
C2 -0.782 -0.304 1.328
C3 0.875 -1.748 -1.597
H4 0.360 -2.336 -2.350
H5 -0.090 2.394 1.236
H6 1.640 -2.343 -1.103
C7 0.347 -0.833 0.498
H8 -1.486 -1.118 1.510
H9 -1.966 0.499 -0.274
H10 0.220 1.724 -0.363
H11 -0.378 0.014 2.288
O12 -0.121 -1.335 -0.678
H13 -2.305 1.195 1.298
C14 1.513 -0.590 -2.242
C15 -0.568 2.021 0.329
N16 1.590 -0.841 0.735
H17 -1.112 2.847 -0.125
H18 1.779 -0.431 1.642
C19 -1.501 0.861 0.642

SMILES: CCCC(=N)OCC#N

atom x y z
H1 2.675 1.505 0.263
C2 -0.149 -1.221 -0.286
H3 -0.017 -0.238 -2.220
C4 0.369 -0.171 -1.202
H5 -2.182 -0.928 -1.043
O6 -0.641 1.407 1.375
H7 1.839 0.089 0.934
H8 0.608 -3.343 -0.541
H9 -0.172 4.146 0.915
C10 0.518 3.504 0.372
C11 -1.693 -1.296 -0.140
N12 1.173 0.801 -0.996
H13 -0.289 -2.670 -1.916
H14 -1.477 -3.232 0.853
C15 1.720 0.988 0.326
O16 1.361 2.313 2.536
H17 -2.337 -3.399 -0.688
H18 1.498 3.969 0.302
H19 0.305 -1.190 0.701
H20 -2.119 -0.803 0.728
S21 0.654 2.026 1.322
H22 0.128 3.249 -0.609
C23 -0.197 -2.672 -0.830
C24 -1.576 -2.835 -0.156

SMILES: CS(=O)(=O)C/N=C\C1CCC1

atom x y z
H1 0.529 -0.742 1.308
C2 -2.037 -1.149 0.800
H3 -3.025 -1.389 0.438
H4 -0.253 2.421 -0.757
Cl5 1.963 -3.498 -1.921
C6 1.222 -2.216 -1.028
N7 1.133 0.156 -0.511
C8 1.685 -0.967 -1.123
H9 -1.457 -0.092 -0.927
C10 -0.772 2.526 0.193
C11 -1.184 -0.442 0.061
H12 -1.807 2.199 0.124
H13 1.833 0.835 -0.222
H14 -0.725 3.554 0.541
S15 0.086 1.566 1.448
C16 0.173 -0.042 0.539
H17 -1.764 -1.513 1.783
H18 0.369 -2.518 -0.445
O19 1.486 2.068 1.448
H20 2.542 -0.757 -1.749

SMILES: C=C[C@@H](N/C=C/Cl)[S@](C)=O

atom x y z
H1 -1.159 -3.630 -0.949
H2 -0.831 -1.199 -2.297
H3 -0.231 -0.491 1.879
H4 -2.383 -2.649 -1.757
H5 0.322 -1.695 -0.206
Si6 1.215 1.119 0.777
H7 2.851 -0.741 0.883
H8 0.292 0.057 -1.823
H9 2.436 2.482 2.454
H10 -2.833 -3.676 -0.406
H11 1.819 3.204 -0.408
H12 0.717 2.411 2.836
H13 3.594 0.712 0.217
H14 -1.958 0.785 -2.606
C15 -1.771 -1.884 0.183
H16 -1.198 0.659 1.005
N17 -1.797 0.513 -1.646
C18 -2.050 -3.022 -0.789
C19 1.564 1.827 2.473
C20 0.943 2.553 -0.399
H21 0.762 2.230 -1.425
H22 -1.595 1.364 -1.138
H23 0.092 3.159 -0.082
C24 -0.667 -0.411 -1.563
C25 -0.309 0.023 0.914
H26 -2.644 -1.231 0.243
H27 -1.613 -2.294 1.184
H28 1.758 1.036 3.198
C29 -0.552 -1.034 -0.174
C30 2.685 0.108 0.216
H31 2.548 -0.285 -0.792

SMILES: CC[C@@H](CN)C[Si](C)(C)C